Conformers of N#C[C@H]1CC[C@@H](C(F)F)C1=O (calculated, gas phase, atoms numbered as in the SMILES, hydrogens last, ±0.1 kcal/mol):

conformer: shape | ΔE (kcal/mol)
1: C5-C6-C7-F8 51° | 0.00
2: C5-C6-C7-F8 -167° | 1.84
3: C5-C6-C7-F8 63° | 2.66